Calculated conformers (gas phase, atoms numbered as in the SMILES, hydrogens last, ±0.4 kJ/mol)

FC(F)(F)c1ccc([C@H]2CC[C@H](CCl)C2)cc1

conformer,shape,energy above the lowest (kJ/mol)
1,F1-C2-C5-C6 -180°; C7-C8-C9-C10 3°; C11-C12-C13-Cl14 -64°,0.0
2,F1-C2-C5-C6 -88°; C7-C8-C9-C10 -71°; C11-C12-C13-Cl14 179°,0.2
3,F1-C2-C5-C6 40°; C7-C8-C9-C10 113°; C11-C12-C13-Cl14 65°,0.2
4,F1-C2-C5-C6 -90°; C7-C8-C9-C10 -105°; C11-C12-C13-Cl14 -57°,1.2
5,F1-C2-C5-C6 -86°; C7-C8-C9-C10 166°; C11-C12-C13-Cl14 -61°,1.2

C[C@H]1[C@H]2CCCS[C@@]([C@H](C)NO)(N(C)C)[C@H]2C[C@H]1F

conformer,shape,energy above the lowest (kJ/mol)
1,S7-C8-C9-C10 -179°; C8-C9-N11-O12 -149°; C9-N11-O12-H36 -128°; S7-C8-N13-C14 163°,0.0
2,S7-C8-C9-C10 -63°; C8-C9-N11-O12 -158°; C9-N11-O12-H36 -125°; S7-C8-N13-C14 -63°; hydrogen bond N11-H···N13 2.29 Å,7.5
3,S7-C8-C9-C10 -65°; C8-C9-N11-O12 -153°; C9-N11-O12-H36 -126°; S7-C8-N13-C14 -61°; hydrogen bond N11-H···N13 2.26 Å,7.6
4,S7-C8-C9-C10 68°; C8-C9-N11-O12 -170°; C9-N11-O12-H36 127°; S7-C8-N13-C14 -33°,20.5